## Computed bond dissociation enthalpy by substituent (gas phase, 298.15 K, machine-learned potential, ±2 kJ/mol)

| substituent | molecule | product | bond dissociation enthalpy (kJ/mol) |
| --- | --- | --- | --- |
| 4-fluorophenyl | Fc1ccc(C(Br)CCc2cccs2)cc1 | Fc1ccc([C](Br)CCc2cccs2)cc1 + [H] | 373 |
| phenoxy | BrC(CCc1cccs1)Oc1ccccc1 | Br[C](CCc1cccs1)Oc1ccccc1 + [H] | 404 |
| 2-oxopropyl | CC(=O)CC(Br)CCc1cccs1 | CC(=O)C[C](Br)CCc1cccs1 + [H] | 404 |
| fluoromethyl | FCC(Br)CCc1cccs1 | FC[C](Br)CCc1cccs1 + [H] | 409 |
| difluoromethyl | FC(F)C(Br)CCc1cccs1 | FC(F)[C](Br)CCc1cccs1 + [H] | 415 |
| H | BrCCCc1cccs1 | Br[CH]CCc1cccs1 + [H] | 416 |

| substituent | molecule | product | bond dissociation enthalpy (kJ/mol) |
| --- | --- | --- | --- |
| isopropyl | CC(C)c1ccc(F)o1 | CC(C)c1[c]cc(F)o1 + [H] | 501 |
| H | Fc1ccco1 | Fc1c[c]co1 + [H] | 502 |
| mercapto | Fc1ccc(S)o1 | Fc1c[c]c(S)o1 + [H] | 503 |
| benzyl | Fc1ccc(Cc2ccccc2)o1 | Fc1c[c]c(Cc2ccccc2)o1 + [H] | 504 |
| ethynyl | C#Cc1ccc(F)o1 | C#Cc1[c]cc(F)o1 + [H] | 504 |
| methoxy | COc1ccc(F)o1 | COc1[c]cc(F)o1 + [H] | 506 |
| cyano | N#Cc1ccc(F)o1 | N#Cc1[c]cc(F)o1 + [H] | 507 |
| acetoxy | CC(=O)Oc1ccc(F)o1 | CC(=O)Oc1[c]cc(F)o1 + [H] | 507 |
| trifluoromethyl | Fc1ccc(C(F)(F)F)o1 | Fc1c[c]c(C(F)(F)F)o1 + [H] | 507 |
| carbamoyl | NC(=O)c1ccc(F)o1 | NC(=O)c1[c]cc(F)o1 + [H] | 508 |
| acetamido | CC(=O)Nc1ccc(F)o1 | CC(=O)Nc1[c]cc(F)o1 + [H] | 510 |
| nitro | O=[N+]([O-])c1ccc(F)o1 | O=[N+]([O-])c1[c]cc(F)o1 + [H] | 512 |